Conformers, calculated (gas phase, atoms numbered as in the SMILES, hydrogens last, ±0.1 kcal/mol):

CC(=O)N[C@@H]1N[C@H]1B(O)OCc1cccnc1:

conformer: shape, ΔE (kcal/mol)
- 1: C1-C2-N4-C5 -180°; C2-N4-C5-N6 170°; N6-C7-B8-O9 23°; C7-B8-O9-H25 -174°; C7-B8-O10-C11 -173°, 0.00
- 2: C1-C2-N4-C5 -176°; C2-N4-C5-N6 139°; N6-C7-B8-O9 130°; C7-B8-O9-H25 -2°; C7-B8-O10-C11 -14°; hydrogen bond O9-H···O3 2.09 Å, 1.36
- 3: C1-C2-N4-C5 5°; C2-N4-C5-N6 149°; N6-C7-B8-O9 21°; C7-B8-O9-H25 178°; C7-B8-O10-C11 -178°, 3.57
- 4: C1-C2-N4-C5 174°; C2-N4-C5-N6 140°; N6-C7-B8-O9 -136°; C7-B8-O9-H25 -177°; C7-B8-O10-C11 -174°, 5.25
- 5: C1-C2-N4-C5 -16°; C2-N4-C5-N6 149°; N6-C7-B8-O9 54°; C7-B8-O9-H25 -170°; C7-B8-O10-C11 -178°, 5.55

CC(=O)N[C@@H]1N[C@@H]2CO[C@@]2([N+](=O)[O-])CO1:

- 1: C1-C2-N4-C5 -171°; C2-N4-C5-N6 -136°; O9-C10-N11-O12 -88°; N4 on C5 equatorial; C8 on C7 equatorial; O9 on C10 equatorial; N11 on C10 axial; hydrogen bond N6-H···O12 2.22 Å, 0.00
- 2: C1-C2-N4-C5 166°; C2-N4-C5-N6 50°; O9-C10-N11-O12 -82°; N4 on C5 equatorial; C8 on C7 equatorial; O9 on C10 equatorial; N11 on C10 axial; hydrogen bond N6-H···O3 2.04 Å, 1.15
- 3: C1-C2-N4-C5 15°; C2-N4-C5-N6 -163°; O9-C10-N11-O12 -88°; N4 on C5 equatorial; C8 on C7 equatorial; O9 on C10 equatorial; N11 on C10 axial; hydrogen bond N6-H···O12 2.21 Å, 2.01
- 4: C1-C2-N4-C5 -4°; C2-N4-C5-N6 -80°; O9-C10-N11-O12 -86°; N4 on C5 equatorial; C8 on C7 equatorial; O9 on C10 equatorial; N11 on C10 axial; hydrogen bond N6-H···O12 2.25 Å, 2.25
- 5: C1-C2-N4-C5 175°; C2-N4-C5-N6 -65°; O9-C10-N11-O12 -63°; N4 on C5 equatorial; C8 on C7 equatorial; O9 on C10 equatorial; N11 on C10 axial, 2.88

CC(=O)N[C@@H]1N[C@@H]2CO[C@]2([N+](=O)[O-])CO1:

- 1: C1-C2-N4-C5 -174°; C2-N4-C5-N6 -153°; O9-C10-N11-O12 -21°, 0.00
- 2: C1-C2-N4-C5 172°; C2-N4-C5-N6 49°; O9-C10-N11-O12 172°; hydrogen bond N6-H···O3 2.01 Å, 1.15
- 3: C1-C2-N4-C5 171°; C2-N4-C5-N6 58°; O9-C10-N11-O12 134°; hydrogen bond N6-H···O3 2.08 Å, 1.18
- 4: C1-C2-N4-C5 -171°; C2-N4-C5-N6 -154°; O9-C10-N11-O12 -6°, 1.82
- 5: C1-C2-N4-C5 -173°; C2-N4-C5-N6 -100°; O9-C10-N11-O12 173°, 1.85

CC(=O)N[C@@H]1N[C@H]2CO[C@@]2([N+](=O)[O-])CO1:

- 1: C1-C2-N4-C5 179°; C2-N4-C5-N6 -62°; O9-C10-N11-O12 33°, 0.00
- 2: C1-C2-N4-C5 172°; C2-N4-C5-N6 55°; O9-C10-N11-O12 25°; hydrogen bond N6-H···O3 2.08 Å, 0.57
- 3: C1-C2-N4-C5 -174°; C2-N4-C5-N6 -52°; O9-C10-N11-O12 -179°; hydrogen bond N6-H···O3 2.17 Å, 1.71
- 4: C1-C2-N4-C5 -173°; C2-N4-C5-N6 -94°; O9-C10-N11-O12 -179°, 2.15
- 5: C1-C2-N4-C5 -175°; C2-N4-C5-N6 -93°; O9-C10-N11-O12 -180°, 2.20